# Computed proton affinities (gas phase, 298.15 K, ±2 kJ/mol)

## Nc1cocc1Cl

ion formed,atom,proton affinity (kJ/mol)
[NH3+]c1cocc1Cl,N,853

## Nc1cocc1O

ion formed,atom,proton affinity (kJ/mol)
[NH3+]c1cocc1O,N,873

## Nc1cocc1S

ion formed,atom,proton affinity (kJ/mol)
[NH3+]c1cocc1S,N,868
Nc1cocc1[SH2+],S,772

## Nc1cocc1[N+](=O)[O-]

ion formed,atom,proton affinity (kJ/mol)
[NH3+]c1cocc1[N+](=O)[O-],N,844

## O=C(O)c1cocc1S

ion formed,atom,proton affinity (kJ/mol)
OC(=[OH+])c1cocc1S,O,842

## O=Cc1cocc1C=O

ion formed,atom,proton affinity (kJ/mol)
O=Cc1cocc1C=[OH+],O,878

## O=Cc1cocc1CO

ion formed,atom,proton affinity (kJ/mol)
OCc1cocc1C=[OH+],O,878

## O=Cc1cocc1Cl

ion formed,atom,proton affinity (kJ/mol)
[OH+]=Cc1cocc1Cl,O,829